## Calculated acidities (isolated molecules, 298.15 K, from a machine-learned potential, ±0.5 kcal/mol)

### CP(C)C=NC(=O)CC1CC1

{"ion_formed": "CP(C)C=NC(=O)[CH-]C1CC1", "atom": "C", "deprotonation_enthalpy_kcal_per_mol": 355.8}

### CP(C)CC(=O)N=CS(C)(=O)=O

{"ion_formed": "CP(C)[CH-]C(=O)N=CS(C)(=O)=O", "atom": "C", "deprotonation_enthalpy_kcal_per_mol": 336.2}
{"ion_formed": "[CH2-]S(=O)(=O)C=NC(=O)CP(C)C", "atom": "C", "deprotonation_enthalpy_kcal_per_mol": 347.8}

### CP(C)CC(=O)N=CS(C)=O

{"ion_formed": "CP(C)[CH-]C(=O)N=CS(C)=O", "atom": "C", "deprotonation_enthalpy_kcal_per_mol": 341.4}
{"ion_formed": "[CH2-]S(=O)C=NC(=O)CP(C)C", "atom": "C", "deprotonation_enthalpy_kcal_per_mol": 356.4}

### CS(=O)(=O)C=NC(=O)CC#N

{"ion_formed": "CS(=O)(=O)C=NC(=O)[CH-]C#N", "atom": "C", "deprotonation_enthalpy_kcal_per_mol": 320.9}
{"ion_formed": "[CH2-]S(=O)(=O)C=NC(=O)CC#N", "atom": "C", "deprotonation_enthalpy_kcal_per_mol": 341.1}

### CS(=O)(=O)C=NC(=O)CC(F)F

{"ion_formed": "CS(=O)(=O)C=NC(=O)[CH-]C(F)F", "atom": "C", "deprotonation_enthalpy_kcal_per_mol": 331.0}
{"ion_formed": "[CH2-]S(=O)(=O)C=NC(=O)CC(F)F", "atom": "C", "deprotonation_enthalpy_kcal_per_mol": 342.8}

### CS(=O)(=O)C=NC(=O)CC(N)=O

{"ion_formed": "CS(=O)(=O)C=NC(=O)[CH-]C(N)=O", "atom": "C", "deprotonation_enthalpy_kcal_per_mol": 323.0}
{"ion_formed": "[CH2-]S(=O)(=O)C=NC(=O)CC(N)=O", "atom": "C", "deprotonation_enthalpy_kcal_per_mol": 339.7}
{"ion_formed": "CS(=O)(=O)C=NC(=O)CC([NH-])=O", "atom": "N", "deprotonation_enthalpy_kcal_per_mol": 342.6}

### CS(=O)(=O)C=NC(=O)CCC(=O)O

{"ion_formed": "CS(=O)(=O)C=NC(=O)CCC(=O)[O-]", "atom": "O", "deprotonation_enthalpy_kcal_per_mol": 329.2}
{"ion_formed": "CS(=O)(=O)C=NC(=O)[CH-]CC(=O)O", "atom": "C", "deprotonation_enthalpy_kcal_per_mol": 341.2}
{"ion_formed": "[CH2-]S(=O)(=O)C=NC(=O)CCC(=O)O", "atom": "C", "deprotonation_enthalpy_kcal_per_mol": 346.6}
{"ion_formed": "CS(=O)(=O)C=NC(=O)C[CH-]C(=O)O", "atom": "C", "deprotonation_enthalpy_kcal_per_mol": 347.7}

### CS(=O)(=O)CC(=O)N=CC1CC1

{"ion_formed": "CS(=O)(=O)[CH-]C(=O)N=CC1CC1", "atom": "C", "deprotonation_enthalpy_kcal_per_mol": 338.7}
{"ion_formed": "[CH2-]S(=O)(=O)CC(=O)N=CC1CC1", "atom": "C", "deprotonation_enthalpy_kcal_per_mol": 360.1}